# Geometry, calculated (isolated molecules, Å, at the energy minimum)

## C=CC/C(C#N)=N/O, C5H6N2O

14
C5H6N2O
C 1.537 0.583 -1.869
C 1.363 0.181 -0.613
C 0.359 -0.859 -0.205
H 0.829 -1.647 0.383
O -1.853 0.032 2.526
C -0.729 -0.269 0.645
C -1.633 0.678 0.044
H -1.801 -0.325 3.416
H 0.953 0.164 -2.677
N -2.336 1.419 -0.500
H 2.265 1.340 -2.121
N -0.814 -0.612 1.877
H -0.088 -1.307 -1.093
H 1.949 0.620 0.186

Rotational constants (GHz): 3.406, 1.394, 1.063

## C=CC/C(C#N)=N\O, C5H6N2O

14
C5H6N2O
C -0.633 0.318 0.371
H -0.266 -3.128 0.721
H -0.645 0.973 1.241
N -0.493 0.549 -3.149
C -0.137 0.760 -2.068
C -0.080 -1.032 0.733
C -0.702 -2.176 0.456
O 1.552 1.782 0.854
N 1.274 1.666 -0.500
H -1.648 0.214 -0.009
H 0.885 -1.037 1.223
C 0.216 0.965 -0.689
H -1.661 -2.188 -0.043
H 2.338 2.335 0.857

Rotational constants (GHz): 2.184, 1.897, 1.098

## C=CC/C(C)=N/O, C5H9NO

16
C5H9NO
H -1.708 3.072 -0.210
H -0.131 -0.011 2.043
C -0.574 1.476 0.568
C -0.469 0.045 1.008
C 0.219 -0.947 -1.292
H 0.160 -2.015 -1.498
H 1.027 -0.550 -1.904
H 0.335 2.062 0.639
N 1.561 -1.135 0.749
H -0.713 -0.468 -1.577
H -2.607 1.474 0.016
O 2.398 -1.825 -0.151
H -1.452 -0.427 0.941
C -1.686 2.037 0.098
C 0.506 -0.720 0.159
H 3.135 -2.068 0.412

Rotational constants (GHz): 6.518, 1.384, 1.247

## C=CC/C(CBr)=N/O, C5H8BrNO

16
C5H8BrNO
H 0.798 1.220 -2.524
H 2.279 -0.069 -0.171
C 0.392 1.016 0.188
H 2.381 0.265 -2.578
H -1.576 -1.861 0.309
Br -2.871 0.039 -0.633
N -0.370 -0.261 2.037
H 0.793 1.600 1.016
H -0.261 1.661 -0.404
H -0.729 -1.117 -1.084
O -1.181 -1.317 2.475
H -1.040 -1.297 3.423
C 1.563 0.665 -1.996
C -1.250 -0.938 -0.149
C 1.502 0.493 -0.677
C -0.430 -0.099 0.769

Rotational constants (GHz): 1.480, 0.968, 0.636

## C=CC/C(CC(=C)C)=N/O, C8H13NO

23
C8H13NO
H 2.384 -0.040 -2.197
O 1.378 -1.979 1.731
H -1.593 -1.323 2.494
H 1.033 0.968 -3.951
H -0.549 -0.908 -1.105
H -0.384 -1.995 0.286
C -1.463 -0.187 0.687
C 1.369 0.897 -0.478
H 2.134 -2.207 2.276
H -3.134 1.087 0.524
H -2.262 0.315 2.615
C -2.356 0.538 0.011
C 1.580 0.641 -1.942
C -0.377 -0.953 -0.029
H -0.510 0.047 2.594
H 2.284 1.277 -0.024
C -1.465 -0.285 2.182
C 0.843 1.183 -2.910
H 0.033 1.864 -2.680
C 0.975 -0.357 0.254
H -2.336 0.589 -1.069
H 0.581 1.642 -0.350
N 1.835 -0.814 1.083

Rotational constants (GHz): 1.506, 1.060, 0.691

## C=CC/C(CC(=C)C)=N\O, C8H13NO

23
C8H13NO
H 0.579 1.021 0.874
H -2.301 -0.514 1.137
H 3.516 2.008 -1.137
H -0.446 2.198 0.032
H -2.445 -2.188 0.647
H 0.995 -1.282 -0.631
H -2.293 1.723 -2.620
H 1.207 2.244 -1.884
C -0.080 -1.170 -0.477
C -0.463 0.245 -0.806
H 2.936 1.256 0.449
H 1.563 -1.884 1.551
H 0.264 -2.141 2.842
O -1.607 1.766 -1.952
H -0.599 -1.829 -1.175
C 2.694 1.684 -0.515
C 1.430 1.816 -0.914
H -2.047 -1.799 2.329
C -1.884 -1.511 1.293
C -0.427 -1.540 0.943
N -1.358 0.400 -1.705
C 0.517 -1.870 1.826
C 0.247 1.370 -0.104

Rotational constants (GHz): 1.554, 0.987, 0.671